Calculated conformers (gas phase, atoms numbered as in the SMILES, hydrogens last, machine-learned potential, ±0.4 kJ/mol):

**CC[C@H]1CN[C@H]2[C@@H]1CC[C@H](NC(=O)c1ccnnn1)[C@@H]2P(C)C**

conformer	shape	energy above the lowest (kJ/mol)
1	C1-C2-C3-C4 172°; C9-C10-N11-C12 163°; C10-N11-C12-O13 -1°; N11-C12-C14-C15 178°; C10-C20-P21-C22 -176°; N5 on C6 axial; C3 on C7 equatorial; N11 on C10 equatorial; P21 on C20 axial	0.00
2	C1-C2-C3-C4 69°; C9-C10-N11-C12 80°; C10-N11-C12-O13 -4°; N11-C12-C14-C15 179°; C10-C20-P21-C22 152°; N5 on C6 equatorial; C3 on C7 axial; N11 on C10 axial; P21 on C20 equatorial	1.03
3	C1-C2-C3-C4 -177°; C9-C10-N11-C12 86°; C10-N11-C12-O13 -2°; N11-C12-C14-C15 -179°; C10-C20-P21-C22 151°; N5 on C6 equatorial; C3 on C7 axial; N11 on C10 axial; P21 on C20 equatorial	4.32
4	C1-C2-C3-C4 63°; C9-C10-N11-C12 155°; C10-N11-C12-O13 -4°; N11-C12-C14-C15 177°; C10-C20-P21-C22 -104°; N5 on C6 axial; C3 on C7 equatorial; N11 on C10 equatorial; P21 on C20 axial	4.69

**CC[C@H]1CN[C@H]2[C@@H]1CC[C@@H](NC(=O)c1ccnnn1)[C@H]2P(C)C**

conformer	shape	energy above the lowest (kJ/mol)
1	C1-C2-C3-C4 62°; C9-C10-N11-C12 -112°; C10-N11-C12-O13 -2°; N11-C12-C14-C15 179°; C10-C20-P21-C22 -160°	0.00
2	C1-C2-C3-C4 63°; C9-C10-N11-C12 -113°; C10-N11-C12-O13 -2°; N11-C12-C14-C15 178°; C10-C20-P21-C22 -159°; hydrogen bond N11-H···N5 2.27 Å	0.00
3	C1-C2-C3-C4 176°; C9-C10-N11-C12 -113°; C10-N11-C12-O13 -2°; N11-C12-C14-C15 179°; C10-C20-P21-C22 -160°	0.33
4	C1-C2-C3-C4 63°; C9-C10-N11-C12 -108°; C10-N11-C12-O13 -3°; N11-C12-C14-C15 180°; C10-C20-P21-C22 -37°; hydrogen bond N11-H···N5 2.25 Å	15.29

**CC[C@H]1CN[C@H]2C[C@H](OCc3cn[nH]c3)C[C@H]2C1**

conformer	shape	energy above the lowest (kJ/mol)
1	C1-C2-C3-C4 67°; C7-C8-O9-C10 77°; C8-O9-C10-C11 175°; O9-C10-C11-C12 154°; C2 on C3 equatorial; C7 on C6 axial; C16 on C17 equatorial	0.00
2	C1-C2-C3-C4 72°; C7-C8-O9-C10 168°; C8-O9-C10-C11 -70°; O9-C10-C11-C12 -57°	4.81
3	C1-C2-C3-C4 179°; C7-C8-O9-C10 79°; C8-O9-C10-C11 68°; O9-C10-C11-C12 61°	5.35
4	C1-C2-C3-C4 -179°; C7-C8-O9-C10 78°; C8-O9-C10-C11 68°; O9-C10-C11-C12 62°	5.47
5	C1-C2-C3-C4 72°; C7-C8-O9-C10 65°; C8-O9-C10-C11 61°; O9-C10-C11-C12 63°; C2 on C3 axial; C7 on C6 equatorial; C16 on C17 axial	6.11

**CC[C@H]1CN[C@H]2C[C@@H](OCc3cn[nH]c3)C[C@@H]2C1**

conformer	shape	energy above the lowest (kJ/mol)
1	C1-C2-C3-C4 69°; C7-C8-O9-C10 -69°; C8-O9-C10-C11 -65°; O9-C10-C11-C12 -61°; C2 on C3 axial; C7 on C6 equatorial; C16 on C17 equatorial	0.00
2	C1-C2-C3-C4 177°; C7-C8-O9-C10 -164°; C8-O9-C10-C11 70°; O9-C10-C11-C12 -127°; C2 on C3 axial; C7 on C6 equatorial; C16 on C17 equatorial	0.31
3	C1-C2-C3-C4 -179°; C7-C8-O9-C10 -72°; C8-O9-C10-C11 -69°; O9-C10-C11-C12 133°; C2 on C3 axial; C7 on C6 equatorial; C16 on C17 equatorial	0.71
4	C1-C2-C3-C4 179°; C7-C8-O9-C10 -165°; C8-O9-C10-C11 176°; O9-C10-C11-C12 174°; C2 on C3 axial; C7 on C6 equatorial; C16 on C17 equatorial	1.70
5	C1-C2-C3-C4 68°; C7-C8-O9-C10 -70°; C8-O9-C10-C11 -173°; O9-C10-C11-C12 -164°; C2 on C3 axial; C7 on C6 equatorial; C16 on C17 equatorial	1.74

**CC[C@H]1CN[C@@H]2C[C@H](OCc3cn[nH]c3)C[C@@H]2C1**

conformer	shape	energy above the lowest (kJ/mol)
1	C1-C2-C3-C4 65°; C7-C8-O9-C10 178°; C8-O9-C10-C11 -64°; O9-C10-C11-C12 123°; C2 on C3 equatorial; C7 on C6 equatorial; C16 on C17 axial	0.00
2	C1-C2-C3-C4 64°; C7-C8-O9-C10 73°; C8-O9-C10-C11 67°; O9-C10-C11-C12 -125°; C2 on C3 equatorial; C7 on C6 equatorial; C16 on C17 axial	1.03
3	C1-C2-C3-C4 176°; C7-C8-O9-C10 176°; C8-O9-C10-C11 -173°; O9-C10-C11-C12 -162°; C2 on C3 equatorial; C7 on C6 equatorial; C16 on C17 axial	1.16
4	C1-C2-C3-C4 -60°; C7-C8-O9-C10 177°; C8-O9-C10-C11 -64°; O9-C10-C11-C12 -60°; C2 on C3 equatorial; C7 on C6 equatorial; C16 on C17 axial	4.93
5	C1-C2-C3-C4 175°; C7-C8-O9-C10 64°; C8-O9-C10-C11 -107°; O9-C10-C11-C12 -10°; C2 on C3 equatorial; C7 on C6 equatorial; C16 on C17 axial	6.38

**CC[C@H]1CN[C@H]2CO[C@H](/C=N\c3ncc(N(C)C)nn3)[C@H]12**

conformer	shape	energy above the lowest (kJ/mol)
1	C1-C2-C3-C4 66°; O8-C9-C10-N11 173°; C10-N11-C12-N13 133°; C14-C15-N16-C17 -20°	0.00
2	C1-C2-C3-C4 64°; O8-C9-C10-N11 -5°; C10-N11-C12-N13 99°; C14-C15-N16-C17 20°	3.24
3	C1-C2-C3-C4 -76°; O8-C9-C10-N11 132°; C10-N11-C12-N13 -132°; C14-C15-N16-C17 20°	5.61
4	C1-C2-C3-C4 68°; O8-C9-C10-N11 170°; C10-N11-C12-N13 -57°; C14-C15-N16-C17 166°	6.11
5	C1-C2-C3-C4 179°; O8-C9-C10-N11 0°; C10-N11-C12-N13 -93°; C14-C15-N16-C17 31°	9.77